## Geometry and vibrations, calculated (gas phase, Å, at the energy minimum)

### CCCOC(=O)NCCl, C5H10ClNO2

19
CCCOC(=O)NCCl
H 0.34 -1.50 -1.78
H -2.41 0.28 1.18
H 3.17 -1.82 -1.01
C -0.31 0.66 1.21
H -1.92 1.65 2.16
C 1.11 -0.64 -0.11
O 2.01 -0.52 0.69
H -1.39 2.96 0.09
H -3.08 2.43 0.09
H -0.10 0.03 2.07
Cl 2.00 -3.85 -0.82
C 2.29 -2.20 -1.51
N 1.21 -1.32 -1.30
O -0.12 -0.12 0.02
H -1.89 1.60 -0.90
H 0.39 1.49 1.21
C -1.74 1.14 1.21
H 2.47 -2.36 -2.57
C -2.04 2.09 0.05

Harmonic vibrations (cm^-1): 31, 51, 81, 90, 153, 177, 229, 296, 318, 369, 450, 527, 557, 690, 719, 776, 793, 898, 921, 926, 989, 1063, 1096, 1139, 1183, 1203, 1256, 1282, 1290, 1315, 1345, 1386, 1419, 1426, 1484, 1488, 1505, 1517, 1521, 1550, 1807, 3043, 3047, 3062, 3089, 3116, 3121, 3130, 3131, 3206, 3637
Zero-point energy: 412 kJ/mol
Entropy at 298.15 K (vibrations below 60 cm^-1 counted as 60): 428.3 J/(mol K)
Rotational constants (GHz): 3.604, 0.509, 0.499

### CO[C@]1(C(C)C)CCCC[C@H]1C#N, C11H19NO

32
CO[C@]1(C(C)C)CCCC[C@H]1C#N
H 0.02 -2.69 -0.50
H 1.70 0.16 -2.57
C -1.35 0.29 0.21
H 1.74 -1.40 -1.74
H 0.44 -3.09 1.16
H 0.72 -0.69 1.69
C -2.14 -1.03 0.11
C 0.98 1.38 -0.20
C 0.30 2.51 -0.96
H -2.17 -1.32 -0.93
H 1.88 1.10 -0.75
H 2.11 2.72 1.02
H -0.52 2.94 -0.38
H -2.04 -3.06 0.81
H -1.79 1.02 -0.48
H 2.01 1.10 1.70
C 1.11 -0.71 -2.29
O -0.05 -0.35 -1.57
C -0.03 -2.33 0.53
H -1.53 -1.87 2.00
H 1.79 -1.15 0.39
N -1.64 1.20 2.65
C 0.12 0.09 -0.21
H -0.09 2.17 -1.92
H -3.16 -0.85 0.45
C 1.45 1.86 1.17
C -1.49 0.82 1.57
H 0.63 2.18 1.80
H 0.76 -1.19 -3.19
H 1.01 3.32 -1.15
C 0.74 -1.02 0.65
C -1.49 -2.13 0.94

Harmonic vibrations (cm^-1): 40, 70, 101, 134, 149, 197, 211, 238, 244, 263, 279, 306, 318, 338, 384, 408, 426, 437, 478, 495, 541, 612, 629, 724, 815, 842, 872, 894, 921, 934, 949, 962, 981, 991, 1053, 1068, 1084, 1121, 1129, 1141, 1155, 1164, 1182, 1204, 1217, 1225, 1264, 1284, 1314, 1318, 1336, 1358, 1370, 1385, 1390, 1399, 1404, 1407, 1429, 1472, 1487, 1494, 1499, 1501, 1505, 1506, 1512, 1518, 1522, 1526, 2286, 3017, 3031, 3032, 3035, 3041, 3044, 3049, 3061, 3080, 3083, 3084, 3086, 3094, 3106, 3116, 3120, 3121, 3131, 3146
Zero-point energy: 753 kJ/mol
Entropy at 298.15 K (vibrations below 60 cm^-1 counted as 60): 477.0 J/(mol K)
Rotational constants (GHz): 0.941, 0.856, 0.602

### CO[C@]1(C(C)C)CCCC[C@@H]1C#N, C11H19NO

32
CO[C@]1(C(C)C)CCCC[C@@H]1C#N
N -0.60 -1.70 -3.06
C 1.30 2.29 0.02
H -2.74 -1.25 -0.86
C -0.47 0.31 -1.38
C -0.35 -1.21 0.60
H 2.39 0.33 1.69
C -2.59 -0.38 -0.21
C -1.77 -0.81 1.00
C 1.44 0.77 2.00
C 0.38 -0.09 -0.14
H 1.53 3.09 0.73
H -2.46 0.95 -1.91
H -2.25 -1.65 1.50
H 1.40 -2.38 -1.37
H 0.92 0.07 2.65
H -3.58 -0.05 0.10
C 0.61 1.15 0.77
H 0.22 -1.52 1.47
H 0.67 2.73 -0.75
C -1.90 0.72 -1.00
H 0.04 1.12 -1.90
H 2.05 -2.29 0.29
H 2.22 1.95 -0.43
H -1.85 1.64 -0.42
H 1.65 1.67 2.58
C 2.04 -1.82 -0.69
H -0.42 -2.08 -0.06
H 3.05 -1.82 -1.09
C -0.52 -0.81 -2.33
H -1.74 0.01 1.73
H -0.36 1.50 1.11
O 1.68 -0.45 -0.61

Harmonic vibrations (cm^-1): 52, 90, 93, 137, 147, 192, 213, 220, 227, 235, 293, 313, 331, 352, 386, 400, 423, 440, 480, 519, 537, 611, 632, 719, 816, 834, 866, 898, 918, 931, 939, 969, 979, 1001, 1030, 1052, 1089, 1113, 1128, 1139, 1162, 1178, 1183, 1201, 1221, 1222, 1266, 1285, 1291, 1312, 1349, 1358, 1368, 1376, 1386, 1391, 1401, 1402, 1418, 1483, 1491, 1498, 1498, 1501, 1508, 1511, 1514, 1520, 1523, 1532, 2285, 3026, 3035, 3039, 3040, 3043, 3051, 3054, 3065, 3084, 3090, 3095, 3099, 3102, 3108, 3111, 3117, 3126, 3130, 3137
Zero-point energy: 753 kJ/mol
Entropy at 298.15 K (vibrations below 60 cm^-1 counted as 60): 476.6 J/(mol K)
Rotational constants (GHz): 0.992, 0.764, 0.631